Conformers of CS(=O)(=O)c1nccnn1, computed (isolated molecules, atoms numbered as in the SMILES, hydrogens last, ±0.4 kJ/mol)

conformer  shape              relative energy (kJ/mol)
1          C1-S2-C5-N6 -179°  0.0
2          C1-S2-C5-N6 0°     6.9